Proton affinities (calculated, gas phase, 298.15 K, machine-learned potential, ±0.5 kcal/mol):

O=Cc1cnccc1O

ion formed: atom | proton affinity (kcal/mol)
O=Cc1c[nH+]ccc1O: N | 219.5
Oc1ccncc1C=[OH+]: O | 194.5

CSCOCS(C)(=O)=O

CSCOCS(C)(=O)=[OH+]: O | 200.6
C[SH+]COCS(C)(=O)=O: S | 197.9
CSC[OH+]CS(C)(=O)=O: O | 188.4

O=C1CC(O)CN1Cl

OC1CC(=[OH+])N(Cl)C1: O | 208.1
O=C1CC([OH2+])CN1Cl: O | 177.1

CC(=O)C=CCl

CC(=[OH+])C=CCl: O | 198.7

CC(=O)NC=CCCl

CC(=[OH+])NC=CCCl: O | 211.2

OC(S)CF

OC([SH2+])CF: S | 185.0
[OH2+]C(S)CF: O | 181.6

Fc1cc(Br)no1

Fc1cc(Br)[nH+]o1: N | 194.4

CSCC=CS(C)(=O)=O

C[SH+]CC=CS(C)(=O)=O: S | 202.9
CSCC=CS(C)(=O)=[OH+]: O | 202.3

CS(=O)C(=O)C1CO1

CS(=[OH+])C(=O)C1CO1: O | 213.3

CC(S)CCC#N

CC(S)CCC#[NH+]: N | 193.8
CC([SH2+])CCC#N: S | 191.3

CC(=O)OCSCO

CC(=O)OC[SH+]CO: S | 193.3
CC(=O)[OH+]CSCO: O | 185.9